Conformers of FC(F)(F)O[C@@H]1CC[C@H](Cl)CC1 (calculated, gas phase, atoms numbered as in the SMILES, hydrogens last, machine-learned potential, ±0.4 kJ/mol)

| conformer | shape | ΔE (kJ/mol) |
| --- | --- | --- |
| 1 | F1-C2-O5-C6 79°; C2-O5-C6-C7 -66°; O5 on C6 equatorial; Cl10 on C9 axial | 0.0 |
| 2 | F1-C2-O5-C6 -167°; C2-O5-C6-C7 86°; O5 on C6 equatorial; Cl10 on C9 axial | 8.8 |
| 3 | F1-C2-O5-C6 57°; C2-O5-C6-C7 -100° | 21.1 |
| 4 | F1-C2-O5-C6 -60°; C2-O5-C6-C7 -154° | 22.6 |
| 5 | F1-C2-O5-C6 57°; C2-O5-C6-C7 -102° | 24.7 |